Tautomers (calculated, isolated molecules, 298.15 K, from a machine-learned potential, ±0.6 kcal/mol)

| tautomer A | tautomer B | ΔH (A to B) (kcal/mol) | ΔG (A to B) (kcal/mol) | B at equilibrium (%) |
| --- | --- | --- | --- | --- |
| O=P(O)(O)OC1=CC=CC(=S)C1 | O=P(O)(O)Oc1cccc(S)c1 | -23.7 | -23.7 | >99 |
| CC(O)=Cc1cccc(P(C)(C)=O)c1 | CC(=O)Cc1cccc(P(C)(C)=O)c1 | -7.4 | -7.8 | >99 |
| C=C(O)Cc1cccc(P(C)(C)=O)c1 | CC(=O)Cc1cccc(P(C)(C)=O)c1 | -11.4 | -11.9 | >99 |